# Bond lengths and angles of C[S@@](=O)/C=C/C=C/C=C/C#N (calculated, isolated molecules, atoms numbered as in the SMILES, hydrogens last)

bond,length (Å)
C1-S2,1.800
S2=O3,1.479
S2-C4,1.772
C4=C5,1.339
C5-C6,1.445
C6=C7,1.349
C7-C8,1.441
C8=C9,1.346
C9-C10,1.426
C10#N11,1.159
C1-H12,1.087
C1-H13,1.089
C1-H14,1.087
C4-H15,1.084
C5-H16,1.085
C6-H17,1.085
C7-H18,1.084
C8-H19,1.083
C9-H20,1.081

angle,value (degrees)
C1-S2-O3,107.0
C1-S2-C4,96.1
O3-S2-C4,107.2
S2-C4-C5,119.2
C4-C5-C6,123.6
C5-C6-C7,122.9
C6-C7-C8,122.8
C7-C8-C9,123.1
C8-C9-C10,121.9
C9-C10-N11,179.2